## Conformers (computed, isolated molecules, atoms numbered as in the SMILES, hydrogens last, machine-learned potential, ±0.4 kJ/mol)

### COC[C@]12CCS[C@]1(NS(=O)(=O)c1ccc3c(c1)CCC3)NCS2

conformer: shape | energy above the lowest (kJ/mol)
1: C1-O2-C3-C4 -173°; O2-C3-C4-C5 -64°; S7-C8-N9-S10 -67°; C8-N9-S10-O11 -20°; N9-S10-C13-C14 -119°; hydrogen bond N22-H···O11 2.21 Å | 0.0
2: C1-O2-C3-C4 175°; O2-C3-C4-C5 169°; S7-C8-N9-S10 -56°; C8-N9-S10-O11 -151°; N9-S10-C13-C14 -108°; hydrogen bond N22-H···O2 2.02 Å | 2.9
3: C1-O2-C3-C4 175°; O2-C3-C4-C5 168°; S7-C8-N9-S10 -54°; C8-N9-S10-O11 70°; N9-S10-C13-C14 -83°; hydrogen bond N22-H···O2 2.02 Å | 4.1
4: C1-O2-C3-C4 166°; O2-C3-C4-C5 16°; S7-C8-N9-S10 -69°; C8-N9-S10-O11 -151°; N9-S10-C13-C14 -118°; hydrogen bond N22-H···O12 2.18 Å | 4.7
5: C1-O2-C3-C4 -74°; O2-C3-C4-C5 -41°; S7-C8-N9-S10 -66°; C8-N9-S10-O11 -21°; N9-S10-C13-C14 -127°; hydrogen bond N22-H···O11 2.22 Å | 6.3

### COC[C@]12CCS[C@@]1(NS(=O)(=O)c1ccc3c(c1)CCC3)NCS2

1: C1-O2-C3-C4 166°; O2-C3-C4-C5 45°; S7-C8-N9-S10 78°; C8-N9-S10-O11 65°; N9-S10-C13-C14 93°; hydrogen bond N9-H···O2 2.23 Å | 0.0
2: C1-O2-C3-C4 180°; O2-C3-C4-C5 63°; S7-C8-N9-S10 79°; C8-N9-S10-O11 -162°; N9-S10-C13-C14 -86°; hydrogen bond N9-H···O2 2.15 Å | 7.9
3: C1-O2-C3-C4 -176°; O2-C3-C4-C5 -63°; S7-C8-N9-S10 86°; C8-N9-S10-O11 65°; N9-S10-C13-C14 96° | 10.5
4: C1-O2-C3-C4 -179°; O2-C3-C4-C5 64°; S7-C8-N9-S10 67°; C8-N9-S10-O11 -157°; N9-S10-C13-C14 71°; hydrogen bond N9-H···O2 2.11 Å | 11.5
5: C1-O2-C3-C4 -180°; O2-C3-C4-C5 173°; S7-C8-N9-S10 -47°; C8-N9-S10-O11 -27°; N9-S10-C13-C14 59°; hydrogen bond N9-H···O2 2.22 Å | 17.3

### COC[C@H]1[C@H](F)C[C@H]1/C=C/N1CO[C@@H](O[C@]2(N)CCCNCC2)C1

1: C1-O2-C3-C4 179°; O2-C3-C4-C5 71°; C7-C8-C9-C10 -132°; C9-C10-N11-C12 -146°; O13-C14-O15-C16 -74° | 0.0
2: C1-O2-C3-C4 -177°; O2-C3-C4-C5 -44°; C7-C8-C9-C10 -132°; C9-C10-N11-C12 160°; O13-C14-O15-C16 -91° | 0.8
3: C1-O2-C3-C4 -180°; O2-C3-C4-C5 69°; C7-C8-C9-C10 2°; C9-C10-N11-C12 16°; O13-C14-O15-C16 -85° | 1.2
4: C1-O2-C3-C4 -180°; O2-C3-C4-C5 69°; C7-C8-C9-C10 -3°; C9-C10-N11-C12 20°; O13-C14-O15-C16 -90° | 1.8
5: C1-O2-C3-C4 172°; O2-C3-C4-C5 165°; C7-C8-C9-C10 140°; C9-C10-N11-C12 -21°; O13-C14-O15-C16 -86° | 15.5

### COC[C@H]1[C@@H](/C=C\N2CO[C@H](O[C@@]3(N)CCCNCC3)C2)C[C@H]1F

1: C1-O2-C3-C4 -175°; O2-C3-C4-C5 81°; C4-C5-C6-C7 -104°; C6-C7-N8-C9 62°; O10-C11-O12-C13 60° | 0.0
2: C1-O2-C3-C4 176°; O2-C3-C4-C5 -48°; C4-C5-C6-C7 -63°; C6-C7-N8-C9 -46°; O10-C11-O12-C13 86° | 15.0
3: C1-O2-C3-C4 -80°; O2-C3-C4-C5 179°; C4-C5-C6-C7 -141°; C6-C7-N8-C9 178°; O10-C11-O12-C13 86° | 17.8
4: C1-O2-C3-C4 -79°; O2-C3-C4-C5 175°; C4-C5-C6-C7 -135°; C6-C7-N8-C9 180°; O10-C11-O12-C13 79° | 18.7
5: C1-O2-C3-C4 -178°; O2-C3-C4-C5 -46°; C4-C5-C6-C7 -114°; C6-C7-N8-C9 -173°; O10-C11-O12-C13 156° | 20.0

### COC[C@H]1C[C@H](N(C)c2cnccc2/C=N/O)CC[C@H]1[Si](C)(C)C

1: C1-O2-C3-C4 -178°; O2-C3-C4-C5 64°; C5-C6-N7-C8 -54°; C6-N7-C9-C10 -113°; C13-C14-C15-N16 24°; C3 on C4 equatorial; N7 on C6 axial; Si21 on C20 axial | 0.0
2: C1-O2-C3-C4 -73°; O2-C3-C4-C5 178°; C5-C6-N7-C8 -55°; C6-N7-C9-C10 -113°; C13-C14-C15-N16 24° | 4.5
3: C1-O2-C3-C4 72°; O2-C3-C4-C5 58°; C5-C6-N7-C8 70°; C6-N7-C9-C10 -48°; C13-C14-C15-N16 -5° | 6.4
4: C1-O2-C3-C4 97°; O2-C3-C4-C5 -57°; C5-C6-N7-C8 -175°; C6-N7-C9-C10 73°; C13-C14-C15-N16 -15° | 7.6
5: C1-O2-C3-C4 174°; O2-C3-C4-C5 -53°; C5-C6-N7-C8 -180°; C6-N7-C9-C10 -120°; C13-C14-C15-N16 19° | 12.6

### COC[C@H]1C[C@H](N(C)c2cnccc2/C=N/O)CC[C@@H]1[Si](C)(C)C

1: C1-O2-C3-C4 176°; O2-C3-C4-C5 54°; C5-C6-N7-C8 -63°; C6-N7-C9-C10 112°; C13-C14-C15-N16 -20°; C3 on C4 axial; N7 on C6 equatorial; Si21 on C20 axial | 0.0
2: C1-O2-C3-C4 -180°; O2-C3-C4-C5 171°; C5-C6-N7-C8 -73°; C6-N7-C9-C10 118°; C13-C14-C15-N16 -29°; C3 on C4 axial; N7 on C6 equatorial; Si21 on C20 axial | 0.2
3: C1-O2-C3-C4 -71°; O2-C3-C4-C5 -180°; C5-C6-N7-C8 -75°; C6-N7-C9-C10 119°; C13-C14-C15-N16 -30°; C3 on C4 axial; N7 on C6 equatorial; Si21 on C20 axial | 3.4
4: C1-O2-C3-C4 178°; O2-C3-C4-C5 171°; C5-C6-N7-C8 -46°; C6-N7-C9-C10 -24°; C13-C14-C15-N16 -24°; C3 on C4 axial; N7 on C6 equatorial; Si21 on C20 axial | 10.0
5: C1-O2-C3-C4 175°; O2-C3-C4-C5 -69°; C5-C6-N7-C8 -69°; C6-N7-C9-C10 -111°; C13-C14-C15-N16 24° | 16.0